# Bond dissociation enthalpy by substituent, computed (gas phase, 298.15 K, ±0.4 kcal/mol)

| substituent | molecule | product | bond dissociation enthalpy (kcal/mol) |
| --- | --- | --- | --- |
| phenyl | CC(=O)CC(N)Cc1ccccc1 | [CH2]C(C)=O + N[CH]Cc1ccccc1 | 79.1 |
| isopropyl | CC(=O)CC(N)CC(C)C | [CH2]C(C)=O + CC(C)C[CH]N | 78.4 |
| ethyl | CCCC(N)CC(C)=O | CCC[CH]N + [CH2]C(C)=O | 78.8 |
| mercapto | CC(=O)CC(N)CS | [CH2]C(C)=O + N[CH]CS | 77.0 |
| cyclopropyl | CC(=O)CC(N)CC1CC1 | [CH2]C(C)=O + N[CH]CC1CC1 | 78.8 |
| methylsulfonyl | CC(=O)CC(N)CS(C)(=O)=O | [CH2]C(C)=O + CS(=O)(=O)C[CH]N | 75.4 |
| aminomethyl | CC(=O)CC(N)CCN | [CH2]C(C)=O + N[CH]CCN | 78.1 |
| tert-butyl | CC(=O)CC(N)CC(C)(C)C | [CH2]C(C)=O + CC(C)(C)C[CH]N | 76.0 |

| substituent | molecule | product | bond dissociation enthalpy (kcal/mol) |
| --- | --- | --- | --- |
| methoxy | COCCC(C)Br | COC[CH]C(C)Br + [H] | 97.7 |
| methyl | CCCC(C)Br | CC[CH]C(C)Br + [H] | 96.2 |
| formyl | CC(Br)CCC=O | CC(Br)[CH]CC=O + [H] | 97.5 |
| nitro | CC(Br)CC[N+](=O)[O-] | CC(Br)[CH]C[N+](=O)[O-] + [H] | 98.0 |
| mercapto | CC(Br)CCS | CC(Br)[CH]CS + [H] | 95.9 |
| benzyl | CC(Br)CCCc1ccccc1 | CC(Br)[CH]CCc1ccccc1 + [H] | 95.8 |
| chloro | CC(Br)CCCl | CC(Br)[CH]CCl + [H] | 97.3 |
| ethynyl | C#CCCC(C)Br | C#CC[CH]C(C)Br + [H] | 97.5 |

| substituent | molecule | product | bond dissociation enthalpy (kcal/mol) |
| --- | --- | --- | --- |
| 2-oxopropyl | COCCC(C)=O | [CH3] + CC(=O)CC[O] | 84.2 |
| 4-cyanophenyl | COCc1ccc(C#N)cc1 | [CH3] + N#Cc1ccc(C[O])cc1 | 84.0 |
| acetyl | COCC(C)=O | [CH3] + CC(=O)C[O] | 83.0 |
| 2-furyl | COCc1ccco1 | [CH3] + [O]Cc1ccco1 | 84.3 |
| chloro | COCCl | [CH3] + [O]CCl | 84.1 |
| propargyl | C#CCCOC | C#CCC[O] + [CH3] | 83.7 |
| trimethylsilyl | COC[Si](C)(C)C | [CH3] + C[Si](C)(C)C[O] | 74.1 |
| cyclobutyl | COCC1CCC1 | [CH3] + [O]CC1CCC1 | 83.1 |